Bonds broken and formed (computed, gas phase, 298.15 K, bond dissociation enthalpies in kJ/mol, ±2 kJ/mol)

O=C(O)CN1CC1O + hydrogen sulfide, S -> O=C(O)CS + OC1CN1; broken C-N in O=C(O)CN1CC1O 322.0, S-H in hydrogen sulfide, S 380.5; formed C-S in O=C(O)CS 287.3, N-H in OC1CN1 405.8; ΔH 702.5 - 693.1 = 9.4 kJ/mol

N#Cc1cccc(NC(=O)CN)c1 + water, O -> glycine, NCC(=O)O + N#Cc1cccc(N)c1; broken C-N in N#Cc1cccc(NC(=O)CN)c1 363.7, O-H in water, O 496.4; formed C-O in glycine, NCC(=O)O 455.2, N-H in N#Cc1cccc(N)c1 388.8; ΔH 860.1 - 844.0 = 16.1 kJ/mol